**Computed conformers (isolated molecules, atoms numbered as in the SMILES, hydrogens last, machine-learned potential, ±0.1 kcal/mol)**

NC(=O)c1nc(C(=O)Nc2nnoc2B(O)OC=O)nn1CO

conformer,shape,relative energy (kcal/mol)
1,H24-N1-C2-O3 -178°; N1-C2-C4-N5 -6°; N5-C6-C7-O8 179°; C6-C7-N9-C10 180°; C7-N9-C10-N11 180°; hydrogen bond O16-H···O19 1.93 Å; hydrogen bond O23-H···O3 1.97 Å,0.00
2,H24-N1-C2-O3 2°; N1-C2-C4-N5 6°; N5-C6-C7-O8 -178°; C6-C7-N9-C10 179°; C7-N9-C10-N11 178°; hydrogen bond O16-H···O19 1.93 Å,3.23
3,H24-N1-C2-O3 -178°; N1-C2-C4-N5 -6°; N5-C6-C7-O8 0°; C6-C7-N9-C10 176°; C7-N9-C10-N11 36°; hydrogen bond O16-H···O19 1.92 Å; hydrogen bond O23-H···O3 1.96 Å,4.55
4,H24-N1-C2-O3 -1°; N1-C2-C4-N5 -5°; N5-C6-C7-O8 179°; C6-C7-N9-C10 -177°; C7-N9-C10-N11 -36°; hydrogen bond O23-H···O3 1.96 Å,10.02

NC(=O)c1nc(C(F)(F)F)cc2cncnc12

conformer,shape,relative energy (kcal/mol)
1,H18-N1-C2-O3 162°; N1-C2-C4-N5 36°; N5-C6-C7-F8 -58°,0.00
2,H18-N1-C2-O3 179°; N1-C2-C4-N5 -179°; N5-C6-C7-F8 -180°; hydrogen bond N1-H···N16 1.95 Å,0.08